**Conformers (computed, gas phase, atoms numbered as in the SMILES, hydrogens last, ±0.1 kcal/mol)**

NC/C=C/OCC(F)(F)F

{"conformer": "1", "shape": "H11-N1-C2-C3 71°; N1-C2-C3-C4 9°; C3-C4-O5-C6 -1°; C4-O5-C6-C7 180°; O5-C6-C7-F8 -62°", "energy_above_the_lowest_kcal_per_mol": 0.00}
{"conformer": "2", "shape": "H11-N1-C2-C3 60°; N1-C2-C3-C4 0°; C3-C4-O5-C6 0°; C4-O5-C6-C7 -180°; O5-C6-C7-F8 -179°", "energy_above_the_lowest_kcal_per_mol": 0.32}
{"conformer": "3", "shape": "H11-N1-C2-C3 67°; N1-C2-C3-C4 -119°; C3-C4-O5-C6 -8°; C4-O5-C6-C7 95°; O5-C6-C7-F8 58°", "energy_above_the_lowest_kcal_per_mol": 0.66}
{"conformer": "4", "shape": "H11-N1-C2-C3 -178°; N1-C2-C3-C4 -122°; C3-C4-O5-C6 6°; C4-O5-C6-C7 -94°; O5-C6-C7-F8 -178°", "energy_above_the_lowest_kcal_per_mol": 0.68}
{"conformer": "5", "shape": "H11-N1-C2-C3 -174°; N1-C2-C3-C4 -115°; C3-C4-O5-C6 -2°; C4-O5-C6-C7 -180°; O5-C6-C7-F8 179°", "energy_above_the_lowest_kcal_per_mol": 0.83}

NC/C=C\OCC(F)(F)F

{"conformer": "1", "shape": "H11-N1-C2-C3 -177°; N1-C2-C3-C4 -127°; C3-C4-O5-C6 162°; C4-O5-C6-C7 -85°; O5-C6-C7-F8 -58°", "energy_above_the_lowest_kcal_per_mol": 0.00}
{"conformer": "2", "shape": "H11-N1-C2-C3 178°; N1-C2-C3-C4 127°; C3-C4-O5-C6 -158°; C4-O5-C6-C7 86°; O5-C6-C7-F8 179°", "energy_above_the_lowest_kcal_per_mol": 0.01}
{"conformer": "3", "shape": "H11-N1-C2-C3 57°; N1-C2-C3-C4 -115°; C3-C4-O5-C6 162°; C4-O5-C6-C7 -85°; O5-C6-C7-F8 63°", "energy_above_the_lowest_kcal_per_mol": 0.16}
{"conformer": "4", "shape": "H11-N1-C2-C3 66°; N1-C2-C3-C4 -128°; C3-C4-O5-C6 -166°; C4-O5-C6-C7 87°; O5-C6-C7-F8 -62°", "energy_above_the_lowest_kcal_per_mol": 0.26}
{"conformer": "5", "shape": "H11-N1-C2-C3 177°; N1-C2-C3-C4 130°; C3-C4-O5-C6 170°; C4-O5-C6-C7 -86°; O5-C6-C7-F8 62°", "energy_above_the_lowest_kcal_per_mol": 0.26}

NC/C=C\OCC1CCC1

{"conformer": "1", "shape": "H11-N1-C2-C3 64°; N1-C2-C3-C4 -129°; C3-C4-O5-C6 -174°; C4-O5-C6-C7 -177°; O5-C6-C7-C8 54°", "energy_above_the_lowest_kcal_per_mol": 0.00}
{"conformer": "2", "shape": "H11-N1-C2-C3 -178°; N1-C2-C3-C4 -126°; C3-C4-O5-C6 161°; C4-O5-C6-C7 -72°; O5-C6-C7-C8 -170°", "energy_above_the_lowest_kcal_per_mol": 0.09}
{"conformer": "3", "shape": "H11-N1-C2-C3 60°; N1-C2-C3-C4 117°; C3-C4-O5-C6 165°; C4-O5-C6-C7 180°; O5-C6-C7-C8 68°", "energy_above_the_lowest_kcal_per_mol": 0.23}
{"conformer": "4", "shape": "H11-N1-C2-C3 -66°; N1-C2-C3-C4 133°; C3-C4-O5-C6 -159°; C4-O5-C6-C7 73°; O5-C6-C7-C8 67°", "energy_above_the_lowest_kcal_per_mol": 0.35}
{"conformer": "5", "shape": "H11-N1-C2-C3 -179°; N1-C2-C3-C4 -130°; C3-C4-O5-C6 167°; C4-O5-C6-C7 179°; O5-C6-C7-C8 -50°", "energy_above_the_lowest_kcal_per_mol": 0.48}

NC/C=C\OCCCl

{"conformer": "1", "shape": "H9-N1-C2-C3 -174°; N1-C2-C3-C4 -121°; C3-C4-O5-C6 138°; C4-O5-C6-C7 -65°; O5-C6-C7-Cl8 -59°", "energy_above_the_lowest_kcal_per_mol": 0.00}
{"conformer": "2", "shape": "H9-N1-C2-C3 65°; N1-C2-C3-C4 -132°; C3-C4-O5-C6 159°; C4-O5-C6-C7 -79°; O5-C6-C7-Cl8 -180°", "energy_above_the_lowest_kcal_per_mol": 0.04}
{"conformer": "3", "shape": "H9-N1-C2-C3 178°; N1-C2-C3-C4 123°; C3-C4-O5-C6 159°; C4-O5-C6-C7 -78°; O5-C6-C7-Cl8 179°", "energy_above_the_lowest_kcal_per_mol": 0.16}
{"conformer": "4", "shape": "H9-N1-C2-C3 -179°; N1-C2-C3-C4 -129°; C3-C4-O5-C6 169°; C4-O5-C6-C7 178°; O5-C6-C7-Cl8 180°", "energy_above_the_lowest_kcal_per_mol": 0.29}
{"conformer": "5", "shape": "H9-N1-C2-C3 66°; N1-C2-C3-C4 -130°; C3-C4-O5-C6 162°; C4-O5-C6-C7 -178°; O5-C6-C7-Cl8 69°", "energy_above_the_lowest_kcal_per_mol": 0.62}

NC/C=C\OCCN

{"conformer": "1", "shape": "H9-N1-C2-C3 -179°; N1-C2-C3-C4 -133°; C3-C4-O5-C6 162°; C4-O5-C6-C7 168°; O5-C6-C7-N8 -65°", "energy_above_the_lowest_kcal_per_mol": 0.00}
{"conformer": "2", "shape": "H9-N1-C2-C3 60°; N1-C2-C3-C4 112°; C3-C4-O5-C6 169°; C4-O5-C6-C7 172°; O5-C6-C7-N8 -64°", "energy_above_the_lowest_kcal_per_mol": 0.03}
{"conformer": "3", "shape": "H9-N1-C2-C3 -64°; N1-C2-C3-C4 126°; C3-C4-O5-C6 -168°; C4-O5-C6-C7 178°; O5-C6-C7-N8 -64°", "energy_above_the_lowest_kcal_per_mol": 0.09}
{"conformer": "4", "shape": "H9-N1-C2-C3 64°; N1-C2-C3-C4 -133°; C3-C4-O5-C6 166°; C4-O5-C6-C7 178°; O5-C6-C7-N8 62°", "energy_above_the_lowest_kcal_per_mol": 0.32}
{"conformer": "5", "shape": "H9-N1-C2-C3 56°; N1-C2-C3-C4 -78°; C3-C4-O5-C6 145°; C4-O5-C6-C7 -69°; O5-C6-C7-N8 -57°", "energy_above_the_lowest_kcal_per_mol": 0.97}

NC/C=C/OCc1ccc(N)cc1

{"conformer": "1", "shape": "H14-N1-C2-C3 -64°; N1-C2-C3-C4 119°; C3-C4-O5-C6 -2°; C4-O5-C6-C7 -178°; O5-C6-C7-C8 55°", "energy_above_the_lowest_kcal_per_mol": 0.00}
{"conformer": "2", "shape": "H14-N1-C2-C3 180°; N1-C2-C3-C4 -122°; C3-C4-O5-C6 -1°; C4-O5-C6-C7 -73°; O5-C6-C7-C8 -44°", "energy_above_the_lowest_kcal_per_mol": 0.12}
{"conformer": "3", "shape": "H14-N1-C2-C3 -64°; N1-C2-C3-C4 119°; C3-C4-O5-C6 1°; C4-O5-C6-C7 -73°; O5-C6-C7-C8 -40°", "energy_above_the_lowest_kcal_per_mol": 0.13}
{"conformer": "4", "shape": "H14-N1-C2-C3 52°; N1-C2-C3-C4 -114°; C3-C4-O5-C6 2°; C4-O5-C6-C7 178°; O5-C6-C7-C8 -54°", "energy_above_the_lowest_kcal_per_mol": 0.19}
{"conformer": "5", "shape": "H14-N1-C2-C3 59°; N1-C2-C3-C4 1°; C3-C4-O5-C6 0°; C4-O5-C6-C7 -179°; O5-C6-C7-C8 76°", "energy_above_the_lowest_kcal_per_mol": 1.13}